# Conformers (computed, gas phase, atoms numbered as in the SMILES, hydrogens last, machine-learned potential, ±0.004 eV)

## O=C(Nc1ccccc1/N=C/c1ncncn1)N1CCNC1

| conformer | shape | ΔE (eV) |
| --- | --- | --- |
| 1 | O1-C2-N3-C4 4°; C2-N3-C4-C5 -3°; C8-C9-N10-C11 -16°; N10-C11-C12-N13 -176°; O1-C2-N18-C19 169°; hydrogen bond N3-H···N10 2.07 Å | 0.000 |
| 2 | O1-C2-N3-C4 4°; C2-N3-C4-C5 -4°; C8-C9-N10-C11 -8°; N10-C11-C12-N13 1°; O1-C2-N18-C19 -179°; hydrogen bond N3-H···N10 2.07 Å | 0.005 |
| 3 | O1-C2-N3-C4 2°; C2-N3-C4-C5 -7°; C8-C9-N10-C11 -8°; N10-C11-C12-N13 -177°; O1-C2-N18-C19 165°; hydrogen bond N3-H···N10 2.07 Å | 0.010 |
| 4 | O1-C2-N3-C4 4°; C2-N3-C4-C5 -3°; C8-C9-N10-C11 -13°; N10-C11-C12-N13 -177°; O1-C2-N18-C19 11°; hydrogen bond N3-H···N10 2.05 Å | 0.015 |

## O=C(Nc1ccccc1/N=C\c1ncncn1)N1CCNC1

| conformer | shape | ΔE (eV) |
| --- | --- | --- |
| 1 | O1-C2-N3-C4 -8°; C2-N3-C4-C5 54°; C8-C9-N10-C11 -122°; N10-C11-C12-N13 -144°; O1-C2-N18-C19 164° | 0.000 |
| 2 | O1-C2-N3-C4 6°; C2-N3-C4-C5 1°; C8-C9-N10-C11 -53°; N10-C11-C12-N13 -46°; O1-C2-N18-C19 170° | 0.020 |
| 3 | O1-C2-N3-C4 4°; C2-N3-C4-C5 -2°; C8-C9-N10-C11 -53°; N10-C11-C12-N13 138°; O1-C2-N18-C19 166° | 0.024 |
| 4 | O1-C2-N3-C4 -6°; C2-N3-C4-C5 -1°; C8-C9-N10-C11 51°; N10-C11-C12-N13 -137°; O1-C2-N18-C19 167° | 0.026 |